Tautomeric equilibria (computed, gas phase, 298.15 K, from a machine-learned potential, ±0.6 kcal/mol):

tautomer A: tautomer B | ΔH (A to B) (kcal/mol) | ΔG (A to B) (kcal/mol) | B at equilibrium (%)
O=C(O)CCCC(O)Cl: OC(O)=CCCC(O)Cl | 23.8 | 23.2 | <1
O=CC(Cl)CCOc1ccccc1: OC=C(Cl)CCOc1ccccc1 | 4.9 | 5.3 | <1
O=CC(Cl)CCc1ccc([N+](=O)[O-])cc1: O=[N+]([O-])c1ccc(CCC(Cl)=CO)cc1 | 3.9 | 4.3 | <1
O=[N+]([O-])C(Cl)CCOC(F)(F)F: [O-][N+](O)=C(Cl)CCOC(F)(F)F | 11.7 | 11.9 | <1
O=[N+]([O-])C(Cl)CCOc1ccccc1: [O-][N+](O)=C(Cl)CCOc1ccccc1 | 12.3 | 12.4 | <1
O=[N+]([O-])C(Cl)CCc1ccc(C(F)(F)F)cc1: [O-][N+](O)=C(Cl)CCc1ccc(C(F)(F)F)cc1 | 11.9 | 12.0 | <1
O=[N+]([O-])CCC(Cl)Oc1ccccc1: [O-][N+](O)=CCC(Cl)Oc1ccccc1 | 10.9 | 10.9 | <1
CC(=O)NCCOC=O: C=C(O)NCCOC=O | 24.9 | 25.3 | <1
CC(=O)NCCOC=O: CC(O)=NCCOC=O | 13.6 | 13.4 | <1